## Acidities of CC(C)(C)C(CCCO)N=O (calculated, gas phase, 298.15 K, from a machine-learned potential, ±2 kJ/mol)

| ion formed | atom | deprotonation enthalpy (kJ/mol) |
| --- | --- | --- |
| CC(C)(C)C(CCC[O-])N=O | O | 1538 |